# Calculated conformers (isolated molecules, atoms numbered as in the SMILES, hydrogens last, from a machine-learned potential, ±0.004 eV)

## C[Si](C)(C)/C=C/C=N\c1ccc(F)cc1

conformer: shape, energy above the lowest (eV)
- 1: C1-Si2-C5-C6 -122°; C5-C6-C7-N8 178°; C7-N8-C9-C10 120°, 0.000
- 2: C1-Si2-C5-C6 -7°; C5-C6-C7-N8 179°; C7-N8-C9-C10 -114°, 0.004
- 3: C1-Si2-C5-C6 0°; C5-C6-C7-N8 34°; C7-N8-C9-C10 -118°, 0.166
- 4: C1-Si2-C5-C6 -124°; C5-C6-C7-N8 -37°; C7-N8-C9-C10 -64°, 0.169

## C[Si](C)(C)/C=C\C=N/c1ccc(F)cc1

- 1: C1-Si2-C5-C6 67°; C5-C6-C7-N8 174°; C7-N8-C9-C10 -62°, 0.000
- 2: C1-Si2-C5-C6 -178°; C5-C6-C7-N8 178°; C7-N8-C9-C10 -66°, 0.001
- 3: C1-Si2-C5-C6 61°; C5-C6-C7-N8 -180°; C7-N8-C9-C10 92°, 0.011
- 4: C1-Si2-C5-C6 117°; C5-C6-C7-N8 175°; C7-N8-C9-C10 122°, 0.024

## C[Si](C)(C)/C=C\C=N\c1ccc(F)cc1

- 1: C1-Si2-C5-C6 61°; C5-C6-C7-N8 -180°; C7-N8-C9-C10 41°, 0.000
- 2: C1-Si2-C5-C6 -75°; C5-C6-C7-N8 15°; C7-N8-C9-C10 -142°, 0.059
- 3: C1-Si2-C5-C6 173°; C5-C6-C7-N8 12°; C7-N8-C9-C10 -35°, 0.072
- 4: C1-Si2-C5-C6 -61°; C5-C6-C7-N8 180°; C7-N8-C9-C10 -90°, 0.077

## C[Si](C)(C)/C=C/C=N/c1ccc([N+](=O)[O-])cc1

- 1: C1-Si2-C5-C6 2°; C5-C6-C7-N8 -179°; C7-N8-C9-C10 46°; C11-C12-N13-O14 0°, 0.000
- 2: C1-Si2-C5-C6 5°; C5-C6-C7-N8 -177°; C7-N8-C9-C10 49°; C11-C12-N13-O14 -178°, 0.002
- 3: C1-Si2-C5-C6 -122°; C5-C6-C7-N8 -5°; C7-N8-C9-C10 -48°; C11-C12-N13-O14 179°, 0.118